## Proton affinities (computed, isolated molecules, 298.15 K, ±2 kJ/mol)

### COC=NC(=O)Cc1ccc(C)cc1

ion formed,atom,proton affinity (kJ/mol)
COC=[NH+]C(=O)Cc1ccc(C)cc1,N,924
COC=NC(=[OH+])Cc1ccc(C)cc1,O,897

### CC(=O)Oc1ccc(C(=O)O)cc1

ion formed,atom,proton affinity (kJ/mol)
CC(=O)Oc1ccc(C(O)=[OH+])cc1,O,835
CC(=[OH+])Oc1ccc(C(=O)O)cc1,O,820

### COC(=O)C1CCN(C(C)C)C(=O)C1

ion formed,atom,proton affinity (kJ/mol)
COC(=O)C1CCN(C(C)C)C(=[OH+])C1,O,937

### ON1CCN(c2ccccc2)CC1

ion formed,atom,proton affinity (kJ/mol)
ON1CC[NH+](c2ccccc2)CC1,N,952
O[NH+]1CCN(c2ccccc2)CC1,N,911

### COc1nc2c(C(=O)NCC(=O)O)c(S(N)(=O)=O)ncc2[nH]1

ion formed,atom,proton affinity (kJ/mol)
COc1nc2c(C(=O)NCC(=O)O)c(S(N)(=O)=O)[nH+]cc2[nH]1,N,976
COc1nc2c(C(=[OH+])NCC(=O)O)c(S(N)(=O)=O)ncc2[nH]1,O,952
COc1[nH]c2cnc(S(N)(=O)=O)c(C(=O)NCC(=O)O)c2[nH+]1,N,945
COc1nc2c(C(=O)NCC(=O)O)c(S(N)(=O)=[OH+])ncc2[nH]1,O,922
C[OH+]c1nc2c(C(=O)NCC(=O)O)c(S(N)(=O)=O)ncc2[nH]1,O,677

### NC(=O)c1cccc(C(=O)NCS)c1

ion formed,atom,proton affinity (kJ/mol)
NC(=O)c1cccc(C(=[OH+])NCS)c1,O,888
NC(=[OH+])c1cccc(C(=O)NCS)c1,O,879